Reaction enthalpies from bond strengths (calculated, isolated molecules, 298.15 K, bond dissociation enthalpies in kcal/mol, machine-learned potential, ±0.5 kcal/mol)

O=C1NC(B(O)O)C1C1CC1 + Cl (hydrogen chloride) -> O=C1NC(Cl)(B(O)O)C1C1CC1 + [H][H] (hydrogen): ΔH 11.9 kcal/mol
  broken: C-H in O=C1NC(B(O)O)C1C1CC1 86.9, Cl-H in Cl (hydrogen chloride) 103.0
  formed: C-Cl in O=C1NC(Cl)(B(O)O)C1C1CC1 73.9, H-H in [H][H] (hydrogen) 104.1

O=C1NC(C(F)F)C1[N+](=O)[O-] + F (hydrogen fluoride) -> O=C1NC(C(F)F)C1F + O=[NH+][O-]: ΔH 12.8 kcal/mol
  broken: C-N in O=C1NC(C(F)F)C1[N+](=O)[O-] 55.5, F-H in F (hydrogen fluoride) 136.3
  formed: C-F in O=C1NC(C(F)F)C1F 108.6, N-H in O=[NH+][O-] 70.4

O=C1NC(C2CO2)C1F + F (hydrogen fluoride) -> FF (fluorine) + O=C1CC(C2CO2)N1: ΔH 106.0 kcal/mol
  broken: F-C in O=C1NC(C2CO2)C1F 109.7, F-H in F (hydrogen fluoride) 136.3
  formed: F-F in FF (fluorine) 38.3, C-H in O=C1CC(C2CO2)N1 101.7

O=C1NC(CCl)C1C(F)F + CCl (chloromethane) -> CC1NC(=O)C1C(F)F + ClCCl (dichloromethane): ΔH 2.7 kcal/mol
  broken: C-C in O=C1NC(CCl)C1C(F)F 88.9, C-Cl in CCl (chloromethane) 83.6
  formed: C-C in CC1NC(=O)C1C(F)F 91.0, C-Cl in ClCCl (dichloromethane) 78.8